A distorted molecule, calculated positions (Å) and forces (eV/Å, ±0.009). Atoms in the order of the SMILES, hydrogens last

## C=CCOC(=O)Cc1ccncc1

Energy above the relaxed shape: 0.671 eV

atom x y z Fx Fy Fz
C1 0.425 -1.556 4.180 1.539 -2.437 -1.728
C2 -0.095 -1.148 3.052 -0.626 1.213 -1.468
C3 0.168 -1.758 1.713 -1.568 -0.382 -0.044
O4 0.677 -0.730 0.847 0.378 -0.706 -0.623
C5 0.870 -1.173 -0.444 0.913 3.742 1.411
O6 0.629 -2.247 -0.818 -0.678 -3.067 -0.987
C7 1.405 -0.014 -1.311 -0.312 -0.592 1.790
C8 0.223 0.830 -1.644 0.252 2.689 0.088
C9 -0.671 0.536 -2.636 1.228 -2.498 -0.088
C10 -1.715 1.373 -2.891 -1.721 1.220 -0.597
N11 -1.956 2.545 -2.302 1.372 -0.263 0.842
C12 -1.006 2.886 -1.349 -3.498 1.017 -1.916
C13 0.023 2.126 -1.041 3.404 -2.823 1.838
H14 0.209 -1.166 5.083 -0.693 1.412 2.709
H15 1.107 -2.413 4.168 -0.235 0.263 0.072
H16 -0.731 -0.260 3.018 0.019 -0.298 0.118
H17 -0.805 -2.123 1.255 1.080 0.293 0.558
H18 0.831 -2.621 1.806 0.177 0.213 -0.259
H19 1.852 -0.489 -2.162 0.252 0.063 -0.514
H20 2.142 0.528 -0.685 -0.396 -0.187 -0.639
H21 -0.548 -0.436 -3.160 -0.345 0.867 0.201
H22 -2.442 1.088 -3.636 -0.082 -0.034 -0.146
H23 -1.210 3.812 -0.861 0.094 0.485 0.252
H24 0.708 2.425 -0.210 -0.555 -0.187 -0.867